**Deprotonation enthalpy by substituent, calculated (isolated molecules, 298.15 K, from a machine-learned potential, ±0.5 kcal/mol)**

substituent	molecule	product	deprotonation enthalpy (kcal/mol)
nitro	O=[N+]([O-])CNc1cccc(O)c1	O=[N+]([O-])[CH-]Nc1cccc(O)c1	346.7
formyl	O=CCNc1cccc(O)c1	O=C[CH-]Nc1cccc(O)c1	350.6
acetyl	CC(=O)CNc1cccc(O)c1	CC(=O)[CH-]Nc1cccc(O)c1	353.3
carboxy	O=C(O)CNc1cccc(O)c1	O=C(O)[CH-]Nc1cccc(O)c1	358.1
methylsulfonyl	CS(=O)(=O)CNc1cccc(O)c1	CS(=O)(=O)[CH-]Nc1cccc(O)c1	358.9
cyano	N#CCNc1cccc(O)c1	N#C[CH-]Nc1cccc(O)c1	360.3
methoxycarbonyl	COC(=O)CNc1cccc(O)c1	COC(=O)[CH-]Nc1cccc(O)c1	361.4
carbamoyl	NC(=O)CNc1cccc(O)c1	NC(=O)[CH-]Nc1cccc(O)c1	364.4

substituent	molecule	product	deprotonation enthalpy (kcal/mol)
nitro	CC(C)(C[N+](=O)[O-])C1CC1	CC(C)([CH-][N+](=O)[O-])C1CC1	354.8
formyl	CC(C)(CC=O)C1CC1	CC(C)([CH-]C=O)C1CC1	358.9
acetyl	CC(=O)CC(C)(C)C1CC1	CC(=O)[CH-]C(C)(C)C1CC1	361.6
methylsulfonyl	CC(C)(CS(C)(=O)=O)C1CC1	CC(C)([CH-]S(C)(=O)=O)C1CC1	364.0
carboxy	CC(C)(CC(=O)O)C1CC1	CC(C)([CH-]C(=O)O)C1CC1	366.6
methoxycarbonyl	COC(=O)CC(C)(C)C1CC1	COC(=O)[CH-]C(C)(C)C1CC1	369.3
carbamoyl	CC(C)(CC(N)=O)C1CC1	CC(C)([CH-]C(N)=O)C1CC1	370.0
cyano	CC(C)(CC#N)C1CC1	CC(C)([CH-]C#N)C1CC1	370.3

substituent	molecule	product	deprotonation enthalpy (kcal/mol)
nitro	O=[N+]([O-])CNS(=O)(=O)c1cccc([N+](=O)[O-])c1	O=[N+]([O-])[CH-]NS(=O)(=O)c1cccc([N+](=O)[O-])c1	331.0
formyl	O=CCNS(=O)(=O)c1cccc([N+](=O)[O-])c1	O=C[CH-]NS(=O)(=O)c1cccc([N+](=O)[O-])c1	332.9
acetyl	CC(=O)CNS(=O)(=O)c1cccc([N+](=O)[O-])c1	CC(=O)[CH-]NS(=O)(=O)c1cccc([N+](=O)[O-])c1	336.8
carboxy	O=C(O)CNS(=O)(=O)c1cccc([N+](=O)[O-])c1	O=C(O)[CH-]NS(=O)(=O)c1cccc([N+](=O)[O-])c1	338.7
methylsulfonyl	CS(=O)(=O)CNS(=O)(=O)c1cccc([N+](=O)[O-])c1	CS(=O)(=O)[CH-]NS(=O)(=O)c1cccc([N+](=O)[O-])c1	343.7
methoxycarbonyl	COC(=O)CNS(=O)(=O)c1cccc([N+](=O)[O-])c1	COC(=O)[CH-]NS(=O)(=O)c1cccc([N+](=O)[O-])c1	344.1
cyano	N#CCNS(=O)(=O)c1cccc([N+](=O)[O-])c1	N#C[CH-]NS(=O)(=O)c1cccc([N+](=O)[O-])c1	345.3
carbamoyl	NC(=O)CNS(=O)(=O)c1cccc([N+](=O)[O-])c1	NC(=O)[CH-]NS(=O)(=O)c1cccc([N+](=O)[O-])c1	346.8